Calculated bonds broken and formed (gas phase, 298.15 K, bond dissociation enthalpies in kJ/mol, from a machine-learned potential, ±2 kJ/mol)

CC(C)(CN)CC(=O)O + [H][H] (hydrogen) → N (ammonia) + CC(C)(C)CC(=O)O
Broken: N-C in CC(C)(CN)CC(=O)O 369.8, H-H in [H][H] (hydrogen) 435.4
Formed: N-H in N (ammonia) 448.6, C-H in CC(C)(C)CC(=O)O 430.0
ΔH = 805.2 - 878.6 = -73.4 kJ/mol